Bond lengths and angles (computed, gas phase, atoms numbered as in the SMILES, hydrogens last)

**CN1CSCC[C@H]1C[C@@H]1CCC[C@H]2CCCC[C@@H]21**

| bond | length (Å) |
| --- | --- |
| C1-N2 | 1.456 |
| N2-C3 | 1.438 |
| C3-S4 | 1.836 |
| S4-C5 | 1.811 |
| C5-C6 | 1.523 |
| C6-C7 | 1.532 |
| C7-C8 | 1.533 |
| C8-C9 | 1.539 |
| C9-C10 | 1.535 |
| C10-C11 | 1.527 |
| C11-C12 | 1.523 |
| C12-C13 | 1.523 |
| C13-C14 | 1.527 |
| C14-C15 | 1.524 |
| C15-C16 | 1.524 |
| C16-C17 | 1.525 |
| C17-C18 | 1.527 |
| C7-N2 | 1.473 |
| C18-C9 | 1.546 |
| C18-C13 | 1.535 |

| angle | value (degrees) |
| --- | --- |
| C1-N2-C3 | 112.2 |
| C1-N2-C7 | 115.1 |
| C3-N2-C7 | 111.0 |
| N2-C3-S4 | 115.4 |
| C3-S4-C5 | 95.9 |
| S4-C5-C6 | 112.1 |
| C5-C6-C7 | 111.9 |
| C6-C7-C8 | 112.4 |
| C6-C7-N2 | 113.0 |
| C8-C7-N2 | 110.7 |
| C7-C8-C9 | 119.0 |
| C8-C9-C10 | 114.9 |
| C8-C9-C18 | 116.0 |
| C10-C9-C18 | 110.7 |

**CN1N[C@H](/N=C/c2cncc(B(O)O)c2C#N)C[C@H]1CCO**

| bond | length (Å) |
| --- | --- |
| C1-N2 | 1.459 |
| N2-N3 | 1.436 |
| N3-C4 | 1.487 |
| C4-N5 | 1.450 |
| N5=C6 | 1.272 |
| C6-C7 | 1.470 |
| C7:C8 | 1.398 |
| C8:N9 | 1.329 |
| N9:C10 | 1.338 |
| C10:C11 | 1.398 |
| C11-B12 | 1.580 |
| B12-O13 | 1.360 |
| B12-O14 | 1.355 |
| C11:C15 | 1.403 |
| C15-C16 | 1.438 |
| C16#N17 | 1.159 |
| C4-C18 | 1.531 |
| C18-C19 | 1.529 |
| C19-C20 | 1.516 |
| C20-C21 | 1.519 |
| C21-O22 | 1.419 |
| C19-N2 | 1.474 |
| C15:C7 | 1.397 |

| angle | value (degrees) |
| --- | --- |
| C1-N2-N3 | 107.9 |
| C1-N2-C19 | 114.1 |
| N3-N2-C19 | 104.4 |
| N2-N3-C4 | 109.0 |
| N3-C4-N5 | 107.8 |
| N3-C4-C18 | 105.5 |
| N5-C4-C18 | 110.8 |
| C4-N5-C6 | 116.6 |
| N5-C6-C7 | 121.3 |
| C6-C7-C8 | 121.2 |
| C6-C7-C15 | 121.7 |
| C8-C7-C15 | 117.1 |
| C7-C8-N9 | 123.9 |
| C8-N9-C10 | 117.4 |

**CN1N[C@H](/N=C/c2cncc(B(O)O)c2C#N)C[C@@H]1CCO**

| bond | length (Å) |
| --- | --- |
| C1-N2 | 1.457 |
| N2-N3 | 1.441 |
| N3-C4 | 1.465 |
| C4-N5 | 1.442 |
| N5=C6 | 1.271 |
| C6-C7 | 1.470 |
| C7:C8 | 1.398 |
| C8:N9 | 1.329 |
| N9:C10 | 1.338 |
| C10:C11 | 1.398 |
| C11-B12 | 1.580 |
| B12-O13 | 1.356 |
| B12-O14 | 1.360 |
| C11:C15 | 1.403 |
| C15-C16 | 1.438 |
| C16#N17 | 1.159 |
| C4-C18 | 1.523 |
| C18-C19 | 1.528 |
| C19-C20 | 1.521 |
| C20-C21 | 1.517 |
| C21-O22 | 1.424 |
| C19-N2 | 1.488 |
| C15:C7 | 1.397 |

| angle | value (degrees) |
| --- | --- |
| C1-N2-N3 | 108.7 |
| C1-N2-C19 | 111.7 |
| N3-N2-C19 | 108.6 |
| N2-N3-C4 | 106.3 |
| N3-C4-N5 | 108.8 |
| N3-C4-C18 | 103.9 |
| N5-C4-C18 | 112.4 |
| C4-N5-C6 | 116.9 |
| N5-C6-C7 | 121.3 |
| C6-C7-C8 | 121.3 |
| C6-C7-C15 | 121.6 |
| C8-C7-C15 | 117.1 |
| C7-C8-N9 | 123.8 |
| C8-N9-C10 | 117.5 |

**CN1N[C@H](/N=C\c2cncc(B(O)O)c2C#N)C[C@H]1CCO**

| bond | length (Å) |
| --- | --- |
| C1-N2 | 1.460 |
| N2-N3 | 1.449 |
| N3-C4 | 1.463 |
| C4-N5 | 1.467 |
| N5=C6 | 1.271 |
| C6-C7 | 1.487 |
| C7:C8 | 1.393 |
| C8:N9 | 1.330 |
| N9:C10 | 1.336 |
| C10:C11 | 1.399 |
| C11-B12 | 1.579 |
| B12-O13 | 1.360 |
| B12-O14 | 1.356 |
| C11:C15 | 1.402 |
| C15-C16 | 1.437 |
| C16#N17 | 1.159 |
| C4-C18 | 1.520 |
| C18-C19 | 1.525 |
| C19-C20 | 1.521 |
| C20-C21 | 1.517 |
| C21-O22 | 1.422 |
| C19-N2 | 1.484 |
| C15:C7 | 1.395 |

| angle | value (degrees) |
| --- | --- |
| C1-N2-N3 | 108.6 |
| C1-N2-C19 | 111.6 |
| N3-N2-C19 | 108.4 |
| N2-N3-C4 | 107.4 |
| N3-C4-N5 | 113.0 |
| N3-C4-C18 | 103.9 |
| N5-C4-C18 | 109.0 |
| C4-N5-C6 | 120.5 |
| N5-C6-C7 | 128.7 |
| C6-C7-C8 | 121.9 |
| C6-C7-C15 | 121.1 |
| C8-C7-C15 | 116.9 |
| C7-C8-N9 | 124.1 |
| C8-N9-C10 | 117.4 |

**CN1NC[C@]2(C(=O)NC3CCC3)SC[C@H](F)[C@@H]12**

| bond | length (Å) |
| --- | --- |
| C1-N2 | 1.457 |
| N2-N3 | 1.483 |
| N3-C4 | 1.485 |
| C4-C5 | 1.529 |
| C5-C6 | 1.543 |
| C6=O7 | 1.218 |
| C6-N8 | 1.356 |
| N8-C9 | 1.438 |
| C9-C10 | 1.542 |
| C10-C11 | 1.545 |
| C11-C12 | 1.545 |
| C5-S13 | 1.810 |
| S13-C14 | 1.845 |
| C14-C15 | 1.536 |
| C15-F16 | 1.389 |
| C15-C17 | 1.506 |
| C17-N2 | 1.455 |
| C17-C5 | 1.518 |
| C12-C9 | 1.543 |

| angle | value (degrees) |
| --- | --- |
| C1-N2-N3 | 108.6 |
| C1-N2-C17 | 111.9 |
| N3-N2-C17 | 103.3 |
| N2-N3-C4 | 107.7 |
| N3-C4-C5 | 102.6 |
| C4-C5-C6 | 107.4 |
| C4-C5-S13 | 122.3 |
| C4-C5-C17 | 96.8 |
| C6-C5-S13 | 109.6 |
| C6-C5-C17 | 118.8 |
| S13-C5-C17 | 102.1 |
| C5-C6-O7 | 119.2 |
| C5-C6-N8 | 116.7 |
| O7-C6-N8 | 124.0 |

**CN1NC[C@]2(C(=O)NC3CCC3)SC[C@@H](F)[C@H]12**

| bond | length (Å) |
| --- | --- |
| C1-N2 | 1.448 |
| N2-N3 | 1.439 |
| N3-C4 | 1.452 |
| C4-C5 | 1.551 |
| C5-C6 | 1.530 |
| C6=O7 | 1.224 |
| C6-N8 | 1.346 |
| N8-C9 | 1.437 |
| C9-C10 | 1.544 |
| C10-C11 | 1.545 |
| C11-C12 | 1.546 |
| C5-S13 | 1.823 |
| S13-C14 | 1.810 |
| C14-C15 | 1.511 |
| C15-F16 | 1.390 |
| C15-C17 | 1.517 |
| C17-N2 | 1.468 |
| C17-C5 | 1.557 |
| C12-C9 | 1.539 |

| angle | value (degrees) |
| --- | --- |
| C1-N2-N3 | 109.4 |
| C1-N2-C17 | 113.1 |
| N3-N2-C17 | 106.4 |
| N2-N3-C4 | 101.6 |
| N3-C4-C5 | 105.5 |
| C4-C5-C6 | 110.3 |
| C4-C5-S13 | 113.3 |
| C4-C5-C17 | 102.1 |
| C6-C5-S13 | 114.1 |
| C6-C5-C17 | 108.5 |
| S13-C5-C17 | 107.7 |
| C5-C6-O7 | 119.1 |
| C5-C6-N8 | 116.7 |
| O7-C6-N8 | 124.2 |